## Computed bonds broken and formed (isolated molecules, 298.15 K, bond dissociation enthalpies in kJ/mol, ±2 kJ/mol)

COC(=S)CCO + OO -> O + OCCC(=S)OCO; broken H-C in COC(=S)CCO 417, O-O in OO 210; formed H-O in O 496, C-O in OCCC(=S)OCO 415; ΔH 627 - 911 = -284 kJ/mol